Heats of reaction, calculated (gas phase, 298.15 K, from a machine-learned potential, ±0.8 kcal/mol):

reaction	ΔH (kcal/mol)
OCc1cc2cccc(S)c2[nH]1 + chlorine (ClCl) → OCc1cc2c(Cl)ccc(S)c2[nH]1 + hydrogen chloride (Cl)	-30.0
OCc1cc2cccc(S)c2[nH]1 + nitric acid (O[N+](=O)[O-]) → O=[N+]([O-])c1c(CO)[nH]c2c(S)cccc12 + water (O)	-32.5
OCc1cc2ccccc2[nH]1 + chlorine (ClCl) → OCc1cc2c(Cl)cccc2[nH]1 + hydrogen chloride (Cl)	-30.4
OCc1cc2ccccc2[nH]1 + nitric acid (O[N+](=O)[O-]) → O=[N+]([O-])c1cccc2[nH]c(CO)cc12 + water (O)	-31.6
OCc1cccc2cc(Br)[nH]c12 + hydrogen chloride (Cl) → OCc1cccc2cc(Cl)[nH]c12 + hydrogen bromide (Br)	1.1
OCc1cccc2cc(Cc3ccccc3)[nH]c12 + methane (C) → Cc1cc2cccc(CO)c2[nH]1 + toluene (Cc1ccccc1)	3.1
OCc1cccc2cc(Cc3ccccc3)[nH]c12 + chlorine (ClCl) → OCc1cccc2c(Cl)c(Cc3ccccc3)[nH]c12 + hydrogen chloride (Cl)	-28.2
OCc1cccc2cc(O)[nH]c12 + chlorine (ClCl) → OCc1cc(Cl)cc2cc(O)[nH]c12 + hydrogen chloride (Cl)	-29.6
OCc1cccc2cc(O)[nH]c12 + nitric acid (O[N+](=O)[O-]) → O=[N+]([O-])c1ccc2cc(O)[nH]c2c1CO + water (O)	-29.8
OCc1cccc2cc[nH]c12 + nitric acid (O[N+](=O)[O-]) → O=[N+]([O-])c1cc(CO)c2[nH]ccc2c1 + water (O)	-32.5
OCc1cccc2cc[nH]c12 + chlorine (ClCl) → OCc1cccc2cc(Cl)[nH]c12 + hydrogen chloride (Cl)	-27.6